Isomers (computed, isolated molecules, 298.15 K)

C9H9N (±0.5 kcal/mol)

isomer: enthalpy above the lowest of these (kcal/mol)
- C=CC(=C)c1ccncc1: 0.0
- CC#Cc1ncccc1C: 7.6
- C#Cc1cccc(CN)c1: 12.4
- C#C[C@@H](N)c1ccccc1: 15.6
- C#CNCc1ccccc1: 22.1

C10H15N7O4S (±0.3 kcal/mol)

- NNc1sc([N+](=O)[O-])nc1CCC(=O)C1(/C=N/O)NCCN1: 0.0
- NNc1sc([N+](=O)[O-])nc1CCC(=O)C1(/C=N\O)NCCN1: 4.1

C18H28N2OSSi (±0.3 kcal/mol)

- C[Si](C)(CNC(=O)[C@@H]1CC[C@H]2CNCS[C@@H]2C1)c1ccccc1: 0.0
- C[Si](C)(CNC(=O)[C@@H]1CC[C@H]2CNCS[C@H]2C1)c1ccccc1: 1.6
- C[Si](C)(CNC(=O)[C@@H]1CC[C@@H]2CNCS[C@@H]2C1)c1ccccc1: 4.9
- C[Si](C)(CNC(=O)[C@@H]1CC[C@@H]2CNCS[C@H]2C1)c1ccccc1: 5.7

C7H14ClN (±0.19 kcal/mol)

- CN(C)[C@@H]1CC[C@@H](Cl)C1: 0.0
- CN(C)[C@@H]1CC[C@H](Cl)C1: 0.7

C13H18BrNS (±0.3 kcal/mol)

- Cc1cccc(CN[C@@H]2CSCC[C@@H]2Br)c1: 0.0
- Cc1cccc(CN[C@@H]2CSCC[C@H]2Br)c1: 0.5

C12H11NO3S (±0.3 kcal/mol)

- C=C[C@@H](S/C=C/C=O)c1ccc([N+](=O)[O-])cc1: 0.0
- C=C[C@@H](S/C=C\C=O)c1ccc([N+](=O)[O-])cc1: 1.8

C12H16O3 (±0.7 kcal/mol)

- CC(C)(C)/C=C/C(=O)OCc1ccco1: 0.0
- COC(Cc1ccccc1)(OC)C(C)=O: 0.8
- COc1ccc([C@@H](O)/C=C\CCO)cc1: 12.1
- COC/C=C(\O)Cc1ccc(OC)cc1: 14.3
- C=CCC(OC)(OC)Oc1ccccc1: 16.7
- COC[C@@H](O)/C=C/c1ccc(OC)cc1: 18.2
- C=CC(COc1ccccc1)(OC)OC: 25.5
- COC(Cc1ccccc1)(OC)[C@@H]1CO1: 28.4

C12H10FNO (±0.2 kcal/mol)

- Fc1ccc([C@@H]2N[C@H]2c2ccco2)cc1: 0.0
- Fc1ccc([C@@H]2N[C@@H]2c2ccco2)cc1: 1.4